# Calculated bonds broken and formed (gas phase, 298.15 K, bond dissociation enthalpies in kJ/mol, ±3 kJ/mol)

O=C(C[N+](=O)[O-])Nc1cccc(C(F)(F)F)c1 + C -> CNC(=O)C[N+](=O)[O-] + FC(F)(F)c1ccccc1; broken N-C in O=C(C[N+](=O)[O-])Nc1cccc(C(F)(F)F)c1 472.8, C-H in C 438.0; formed N-C in CNC(=O)C[N+](=O)[O-] 410.5, C-H in FC(F)(F)c1ccccc1 474.0; ΔH 910.8 - 884.5 = 26.3 kJ/mol